Computed electron affinities of radicals (gas phase, 298.15 K, ±2 kJ/mol)

radical	anion	electron affinity (kJ/mol)
[NH]CN=CC=CBr	[NH-]CN=CC=CBr	121.7
CC(=O)OCCCC[CH]C(N)=O	CC(=O)OCCCC[CH-]C(N)=O	155.1
CC(=O)N[C]1C(=O)OCC1[SiH3]	CC(=O)N[C-]1C(=O)OCC1[SiH3]	184.3
[CH2]C(=O)Nc1ccccc1C=C	C=Cc1ccccc1NC([CH2-])=O	190.2
[CH2]C(=O)NC1C(=O)OCC1[SiH3]	[CH2-]C(=O)NC1C(=O)OCC1[SiH3]	195.0
N#CC([NH])CCl	N#CC([NH-])CCl	207.7
[CH2]C(=O)c1ccc(Br)[nH]1	[CH2-]C(=O)c1ccc(Br)[nH]1	217.0
[CH2]C(=O)OCCCCCC(N)=O	[CH2-]C(=O)OCCCCCC(N)=O	231.7
C#CCCc1cccc([S])c1	C#CCCc1cccc([S-])c1	237.9
C=Cc1ccccc1[N]C(C)=O	C=Cc1ccccc1[N-]C(C)=O	261.9
CC(=O)OCCCCCC([NH])=O	CC(=O)OCCCCCC([NH-])=O	295.3
CC(=O)C1=CC=C(Br)[N]1	CC(=O)c1ccc(Br)[n-]1	300.6
[C]#CCCc1cccc(S)c1	[C-]#CCCc1cccc(S)c1	308.3
N#CC1=N[N]C=C1	N#Cc1cc[n-]n1	371.4